Reaction enthalpies from bond strengths (calculated, gas phase, 298.15 K, bond dissociation enthalpies in kJ/mol, ±2 kJ/mol):

CCCc1cccc(C=O)c1 + Cl → CCCc1cccc(Cl)c1 + C=O
Broken: C-C in CCCc1cccc(C=O)c1 415, Cl-H in Cl 431
Formed: C-Cl in CCCc1cccc(Cl)c1 406, C-H in C=O 368
ΔH = 846 - 774 = 72 kJ/mol

CC#CCC(N)=O + N → CN + C#CCC(N)=O
Broken: C-C in CC#CCC(N)=O 527, N-H in N 449
Formed: C-N in CN 352, C-H in C#CCC(N)=O 559
ΔH = 976 - 911 = 65 kJ/mol